Bonds broken and formed, computed (isolated molecules, 298.15 K, bond dissociation enthalpies in kJ/mol, machine-learned potential, ±3 kJ/mol):

CC(=O)Nc1nc(Br)co1 + C -> CC(=O)Nc1nc(C)co1 + Br
Broken: C-Br in CC(=O)Nc1nc(Br)co1 358, C-H in C 438
Formed: C-C in CC(=O)Nc1nc(C)co1 470, Br-H in Br 365
ΔH = 796 - 835 = -39 kJ/mol

C=Cc1ncc(-c2ccccc2)cn1 + Br -> Brc1ccccc1 + C=Cc1ncccn1
Broken: C-C in C=Cc1ncc(-c2ccccc2)cn1 502, Br-H in Br 365
Formed: C-Br in Brc1ccccc1 343, C-H in C=Cc1ncccn1 480
ΔH = 867 - 823 = 44 kJ/mol

CC(=O)Nc1cc(OC(C)=O)oc1N(C)C + O -> CC(=O)NO + CC(=O)Oc1ccc(N(C)C)o1
Broken: N-C in CC(=O)Nc1cc(OC(C)=O)oc1N(C)C 480, O-H in O 496
Formed: N-O in CC(=O)NO 294, C-H in CC(=O)Oc1ccc(N(C)C)o1 498
ΔH = 976 - 792 = 184 kJ/mol